## Conformers (computed, isolated molecules, atoms numbered as in the SMILES, hydrogens last, machine-learned potential, ±0.1 kcal/mol)

### NCNC(=O)OC[N+](=O)[O-]

conformer	shape	relative energy (kcal/mol)
1	H11-N1-C2-N3 -64°; N1-C2-N3-C4 71°; C2-N3-C4-O5 -1°; N3-C4-O6-C7 -172°; C4-O6-C7-N8 81°	0.00
2	H11-N1-C2-N3 -61°; N1-C2-N3-C4 -68°; C2-N3-C4-O5 163°; N3-C4-O6-C7 170°; C4-O6-C7-N8 -82°	0.54
3	H11-N1-C2-N3 165°; N1-C2-N3-C4 79°; C2-N3-C4-O5 10°; N3-C4-O6-C7 -173°; C4-O6-C7-N8 81°	1.31
4	H11-N1-C2-N3 -160°; N1-C2-N3-C4 -168°; C2-N3-C4-O5 -169°; N3-C4-O6-C7 -173°; C4-O6-C7-N8 82°	3.41
5	H11-N1-C2-N3 -67°; N1-C2-N3-C4 -166°; C2-N3-C4-O5 -168°; N3-C4-O6-C7 -173°; C4-O6-C7-N8 81°	3.51

### NC[C@@]1(OC(=O)c2nnc(O)c(S)n2)O[C@@H]([C@@H](S)Br)[C@H](Cl)S1

conformer	shape	relative energy (kcal/mol)
1	H23-N1-C2-C3 56°; N1-C2-C3-O4 180°; C2-C3-O4-C5 175°; C3-O4-C5-O6 -3°; O4-C5-C7-N8 3°	0.00
2	H23-N1-C2-C3 77°; N1-C2-C3-O4 -179°; C2-C3-O4-C5 171°; C3-O4-C5-O6 -3°; O4-C5-C7-N8 -2°	1.16
3	H23-N1-C2-C3 65°; N1-C2-C3-O4 101°; C2-C3-O4-C5 -66°; C3-O4-C5-O6 7°; O4-C5-C7-N8 -167°; hydrogen bond N1-H···O6 2.17 Å	1.34
4	H23-N1-C2-C3 -62°; N1-C2-C3-O4 -168°; C2-C3-O4-C5 -69°; C3-O4-C5-O6 9°; O4-C5-C7-N8 -161°	1.45
5	H23-N1-C2-C3 77°; N1-C2-C3-O4 -179°; C2-C3-O4-C5 171°; C3-O4-C5-O6 -4°; O4-C5-C7-N8 6°	1.46

### NC[C@@]1(OC(=O)c2nnc(O)c(S)n2)O[C@H]([C@@H](S)Br)[C@@H](Cl)S1

conformer	shape	relative energy (kcal/mol)
1	H23-N1-C2-C3 -82°; N1-C2-C3-O4 -177°; C2-C3-O4-C5 179°; C3-O4-C5-O6 1°; O4-C5-C7-N8 180°	0.00
2	H23-N1-C2-C3 -153°; N1-C2-C3-O4 -160°; C2-C3-O4-C5 -67°; C3-O4-C5-O6 3°; O4-C5-C7-N8 -162°	1.03
3	H23-N1-C2-C3 -58°; N1-C2-C3-O4 -54°; C2-C3-O4-C5 -180°; C3-O4-C5-O6 4°; O4-C5-C7-N8 4°	1.30
4	H23-N1-C2-C3 162°; N1-C2-C3-O4 -175°; C2-C3-O4-C5 -177°; C3-O4-C5-O6 1°; O4-C5-C7-N8 -8°	2.23
5	H23-N1-C2-C3 153°; N1-C2-C3-O4 52°; C2-C3-O4-C5 57°; C3-O4-C5-O6 -8°; O4-C5-C7-N8 164°	2.39

### CC(C)(C)C[C@@H](N)CC1CC1

conformer	shape	relative energy (kcal/mol)
1	C1-C2-C5-C6 163°; C2-C5-C6-N7 60°; C5-C6-N7-H24 56°; C5-C6-C8-C9 176°; C6-C8-C9-C10 91°	0.00
2	C1-C2-C5-C6 44°; C2-C5-C6-N7 61°; C5-C6-N7-H24 61°; C5-C6-C8-C9 178°; C6-C8-C9-C10 -149°	0.07
3	C1-C2-C5-C6 43°; C2-C5-C6-N7 60°; C5-C6-N7-H24 58°; C5-C6-C8-C9 65°; C6-C8-C9-C10 77°	0.34
4	C1-C2-C5-C6 55°; C2-C5-C6-N7 142°; C5-C6-N7-H24 -60°; C5-C6-C8-C9 168°; C6-C8-C9-C10 -86°	0.84
5	C1-C2-C5-C6 -69°; C2-C5-C6-N7 74°; C5-C6-N7-H24 180°; C5-C6-C8-C9 -60°; C6-C8-C9-C10 -159°	1.01

### O=C(O)C/C=C/c1cccc(F)c1

conformer	shape	relative energy (kcal/mol)
1	O1-C2-O3-H14 -1°; O1-C2-C4-C5 -16°; C2-C4-C5-C6 -130°; C5-C6-C7-C8 165°	0.00
2	O1-C2-O3-H14 0°; O1-C2-C4-C5 -12°; C2-C4-C5-C6 -131°; C5-C6-C7-C8 -17°	0.05
3	O1-C2-O3-H14 0°; O1-C2-C4-C5 -14°; C2-C4-C5-C6 -130°; C5-C6-C7-C8 2°	0.10
4	O1-C2-O3-H14 1°; O1-C2-C4-C5 -124°; C2-C4-C5-C6 116°; C5-C6-C7-C8 165°	0.35
5	O1-C2-O3-H14 0°; O1-C2-C4-C5 -127°; C2-C4-C5-C6 120°; C5-C6-C7-C8 17°	0.51

### O=C(O)C/C=C\c1cccc(F)c1

conformer	shape	relative energy (kcal/mol)
1	O1-C2-O3-H14 1°; O1-C2-C4-C5 -100°; C2-C4-C5-C6 105°; C5-C6-C7-C8 141°	0.00
2	O1-C2-O3-H14 -1°; O1-C2-C4-C5 -21°; C2-C4-C5-C6 105°; C5-C6-C7-C8 -48°	0.38
3	O1-C2-O3-H14 0°; O1-C2-C4-C5 -53°; C2-C4-C5-C6 107°; C5-C6-C7-C8 -46°	0.42
4	O1-C2-O3-H14 -1°; O1-C2-C4-C5 88°; C2-C4-C5-C6 115°; C5-C6-C7-C8 139°	0.50
5	O1-C2-O3-H14 -1°; O1-C2-C4-C5 87°; C2-C4-C5-C6 116°; C5-C6-C7-C8 -43°	0.58